Geometry, computed (isolated molecules, Å, at the energy minimum):

45
C14H26BrN3O
H -1.00 0.20 3.11
H -0.34 0.76 -4.11
N -1.59 -0.49 0.23
H 3.29 1.53 -0.77
C -0.72 -0.07 -3.51
C -1.34 -0.80 -1.18
C -0.32 -2.44 -2.79
H 2.85 0.05 3.40
H -1.30 -2.76 -3.15
H 0.22 2.12 2.94
H -1.72 -0.30 -3.89
H -2.96 1.15 -0.04
N 2.54 1.71 -0.12
H 0.22 -1.61 -4.71
C -0.47 -0.49 2.43
H -0.09 1.93 -0.06
H -3.66 -0.46 0.10
H -1.06 -1.41 2.41
C 1.83 0.38 3.22
C -0.46 0.06 0.99
C -2.86 0.18 0.46
C 0.18 -1.30 -3.66
Br 1.03 4.02 1.65
H -1.46 1.23 -1.95
C -0.81 0.35 -2.05
H 0.57 -1.78 -0.95
H 0.44 -0.34 0.51
H 0.18 0.64 -1.70
H -2.32 -1.08 -1.58
C -0.43 -2.02 -1.33
N 1.85 1.30 2.08
H 0.34 -3.30 -2.88
H 1.42 -1.49 2.27
C -0.36 1.60 0.94
H 1.49 0.95 4.08
C 0.92 -0.82 2.98
H 0.82 -1.37 3.92
H -0.83 -2.83 -0.72
O 3.40 -0.03 1.07
C 2.66 0.93 1.02
C 0.67 2.08 1.95
H -1.31 2.06 1.20
H 1.20 -1.03 -3.37
H -3.00 0.33 1.53
H 2.29 2.68 -0.00
SMILES: CN(C1CCCCC1)[C@@H]1CCCN(C(N)=O)[C@@H](Br)C1

16
C6H6N2O2
O 2.20 1.31 1.01
H -0.19 1.98 1.19
C -2.22 -0.21 -0.35
H 2.62 -0.78 -1.23
N -1.33 -1.08 -0.80
C 0.34 0.18 0.14
H 2.47 -1.68 0.26
C 1.81 0.35 0.39
C -1.89 0.94 0.39
H 3.75 -0.44 0.11
N -0.04 -0.88 -0.55
C 2.73 -0.70 -0.15
O -3.50 -0.46 -0.62
H -2.67 1.61 0.72
H -3.52 -1.28 -1.13
C -0.56 1.14 0.64
SMILES: CC(=O)c1ccc(O)nn1

17
C6H8N2O
C -0.17 -0.07 -1.29
C 1.38 1.33 1.94
N 2.19 1.88 2.54
H 0.52 -2.09 -0.98
H -1.95 -1.44 0.18
O -1.06 -1.79 0.22
C -0.94 1.19 1.28
H 0.33 -0.43 1.50
C 0.84 0.58 -0.35
C -0.42 -1.55 -1.03
H 1.01 1.61 -0.66
H -1.12 0.47 -1.26
H 1.79 0.06 -0.40
H 0.21 0.03 -2.31
N -2.01 1.61 1.33
C 0.40 0.60 1.13
H -1.01 -1.97 -1.84
SMILES: N#CC(C#N)CCCO

37
C12H14N8S3
H -1.85 2.17 -1.47
N 2.68 5.03 -1.54
C 2.52 2.83 -1.82
C -0.34 2.66 -0.04
C -0.99 -0.06 0.56
N 1.33 -4.85 0.52
S -0.92 0.86 2.03
S 4.18 4.49 -1.06
N -1.07 -1.40 0.47
H -2.62 -3.75 2.35
C -2.56 -3.03 1.54
C -0.09 -3.42 1.42
S 1.70 1.35 -2.29
H -1.01 -1.86 2.47
H -3.32 -2.26 1.69
H -0.86 3.20 1.99
C -0.96 0.38 -0.74
H -2.75 -3.53 0.59
N 0.42 -3.89 0.27
H 4.49 2.06 -1.18
N 0.45 -4.05 2.44
H 1.94 -5.59 2.38
C -1.16 2.48 1.23
H -0.43 1.25 -3.23
N -1.10 -1.78 -0.83
C 1.31 -4.91 1.84
C -1.17 -2.39 1.53
C -0.85 1.80 -1.19
C 3.81 2.88 -1.35
C -0.01 1.91 -2.47
N -1.03 -0.70 -1.56
H -2.22 2.61 1.03
H 0.20 -3.59 -0.67
H 0.70 2.40 0.17
H 0.00 2.93 -2.85
N 1.92 4.05 -1.91
H -0.36 3.71 -0.33
SMILES: C[C@@H](c1ncn[nH]1)n1nnc2c1SCC[C@H]2CSc1csnn1

23
C9H12O2
H 1.83 -0.36 0.65
H 3.81 1.16 0.50
H 4.37 1.82 -1.78
C -2.54 -1.69 1.65
C 1.16 1.62 1.13
O 0.89 0.50 -0.99
H -2.47 -1.87 -1.55
H 0.51 2.38 0.67
C 3.38 1.46 -1.54
C -2.97 -1.30 -0.76
C 1.73 0.60 0.14
H -3.51 -2.15 1.75
H -1.93 -1.62 2.53
O 1.44 1.62 2.30
C -0.32 -0.09 -0.78
H 2.65 1.40 -2.33
C -2.12 -1.21 0.47
C -0.80 -0.59 0.37
H -0.88 -0.11 -1.70
H -0.22 -0.56 1.28
C 3.08 1.10 -0.29
H -3.19 -0.31 -1.16
H -3.91 -1.80 -0.53
SMILES: C=C[C@@H](C=O)O/C=C/C(=C)C

29
C13H13ClN2
H -2.50 0.47 2.09
C 0.45 -1.75 -1.38
Cl -1.10 -1.43 5.16
C 0.37 0.09 0.35
C -1.27 0.23 4.43
H 0.47 -3.24 -2.92
H -0.79 0.89 5.15
H 0.24 0.82 -4.26
C 0.33 0.54 -2.13
C 1.39 1.18 0.57
N 0.32 -2.07 -6.19
H 2.42 0.88 0.42
H 0.50 -2.46 -0.57
C 0.30 0.11 -3.45
C 0.35 -1.26 -3.73
N -0.98 0.50 0.68
H 0.42 0.25 3.02
C -1.42 0.41 1.99
H -1.67 0.25 -0.00
H -2.34 0.44 4.41
C 0.40 -0.38 -1.09
H 0.30 1.59 -1.91
H 0.65 -0.76 0.98
C -0.66 0.30 3.09
H 0.08 2.73 1.10
C 0.33 -1.71 -5.09
H 1.88 3.16 1.07
C 0.43 -2.19 -2.70
C 1.10 2.43 0.93
SMILES: C=C[C@@H](N/C=C/CCl)c1ccc(C#N)cc1